## Calculated bond lengths and angles of NC(=O)N(C(=O)O)c1ccccc1 (isolated molecules, atoms numbered as in the SMILES, hydrogens last)

bond: length (Å)
N1-C2: 1.349
C2=O3: 1.230
C2-N4: 1.388
N4-C5: 1.428
C5=O6: 1.198
C5-O7: 1.317
N4-C8: 1.435
C8:C9: 1.389
C9:C10: 1.390
C10:C11: 1.391
C11:C12: 1.391
C12:C13: 1.390
C13:C8: 1.389

angle: value (degrees)
N1-C2-O3: 121.5
N1-C2-N4: 115.9
O3-C2-N4: 122.6
C2-N4-C5: 123.6
C2-N4-C8: 120.5
C5-N4-C8: 115.9
N4-C5-O6: 119.7
N4-C5-O7: 115.6
O6-C5-O7: 124.6
N4-C8-C9: 119.6
N4-C8-C13: 119.6
C9-C8-C13: 120.8
C8-C9-C10: 119.5
C9-C10-C11: 120.1